**Calculated proton affinity by substituent (isolated molecules, 298.15 K, machine-learned potential, ±0.5 kcal/mol)**

substituent       molecule                    product                         proton affinity (kcal/mol)
nitro             C=Cc1ccnc([N+](=O)[O-])n1   C=Cc1ccnc([N+](=O)[O-])[nH+]1   205.5
fluoro            C=Cc1ccnc(F)n1              C=Cc1ccnc(F)[nH+]1              207.5
trifluoromethoxy  C=Cc1ccnc(OC(F)(F)F)n1      C=Cc1ccnc(OC(F)(F)F)[nH+]1      210.4
chloro            C=Cc1ccnc(Cl)n1             C=Cc1ccnc(Cl)[nH+]1             211.8
H                 C=Cc1ccncn1                 C=Cc1ccnc[nH+]1                 216.2
ethynyl           C#Cc1nccc(C=C)n1            C#Cc1nccc(C=C)[nH+]1            217.7
methylthio        C=Cc1ccnc(SC)n1             C=Cc1ccnc(SC)[nH+]1             221.5
amino             C=Cc1ccnc(N)n1              C=Cc1ccnc(N)[nH+]1              221.8
acetyl            C=Cc1ccnc(C(C)=O)n1         C=Cc1ccnc(C(C)=O)[nH+]1         222.3
4-methoxyphenyl   C=Cc1ccnc(-c2ccc(OC)cc2)n1  C=Cc1ccnc(-c2ccc(OC)cc2)[nH+]1  226.7
methoxymethyl     C=Cc1ccnc(COC)n1            C=Cc1ccnc(COC)[nH+]1            229.0
aminomethyl       C=Cc1ccnc(CN)n1             C=Cc1ccnc(CN)[nH+]1             229.5